# Calculated reaction thermochemistry (isolated molecules, 298.15 K, machine-learned potential, ±3 kJ/mol)

reaction	type	ΔH (kJ/mol)	Gibbs energy of reaction (kJ/mol)
CC1CCCC1C#N + ClCl ⇌ N#CC1CCCC1CCl + Cl	chlorination of a saturated carbon	-118.6	-115.1
CC1CCCC1C(C)(C)C + C ⇌ CC + CC(C)C1CCCC1C	exchange of groups with methane	16.5	10.7
CC1CCCC1C(F)(F)F + ClCl ⇌ CC1CCC(Cl)C1C(F)(F)F + Cl	chlorination of a saturated carbon	-128.8	-123.5
CC1CCCC1C(N)=O + C ⇌ CC1CCCC1C + NC=O	exchange of groups with methane	37.0	30.8